# Acidities of CC(C)C1CC(C=O)CO1, computed (isolated molecules, 298.15 K, ±0.5 kcal/mol)

{"ion_formed": "CC(C)C1C[C-](C=O)CO1", "atom": "C", "deprotonation_enthalpy_kcal_per_mol": 359.1}